## Reaction thermochemistry (calculated, gas phase, 298.15 K, ±0.7 kcal/mol)

| reaction | type | heat of reaction (kcal/mol) | ΔG (kcal/mol) | log10 K |
| --- | --- | --- | --- | --- |
| CP(C)CC(N)(O)O = CP(C)C=C(N)O + water, O | loss of water | 11.1 | -0.7 | 0.5 |
| CP(C)CC(N)(O)O + methane, C = CC(N)(O)O + CP(C)C | exchange of groups with methane | 2.7 | 0.8 | -0.6 |
| COC(=O)c1cccc2cc(S)[nH]c12 + chlorine, ClCl = O=C(OCCl)c1cccc2cc(S)[nH]c12 + hydrogen chloride, Cl | chlorination of a saturated carbon | -28.1 | -27.1 | 19.9 |
| COC(=O)c1cccc2cc(S)[nH]c12 + chlorine, ClCl = COC(=O)c1ccc(Cl)c2cc(S)[nH]c12 + hydrogen chloride, Cl | chlorination of the aromatic ring | -28.9 | -28.9 | 21.2 |
| CS(=O)(=O)C(O)C(=O)OCN + water, O = CS(=O)(=O)C(O)C(=O)O + NCO | hydrolysis of the C(=O)-O bond | 5.1 | 4.3 | -3.1 |
| CS(=O)(=O)C(O)C(=O)OCN = CS(=O)(=O)C(=O)C(=O)OCN + hydrogen, [H][H] | loss of hydrogen from the alcohol | 30.4 | 20.9 | -15.3 |
| COc1c[nH]c(OC)n1 + nitric acid, O[N+](=O)[O-] = COc1nc(OC)c([N+](=O)[O-])[nH]1 + water, O | nitration of the aromatic ring with nitric acid | -30.9 | -29.2 | 21.4 |
| COc1c[nH]c(OC)n1 + chlorine, ClCl = COc1c[nH]c(OCCl)n1 + hydrogen chloride, Cl | chlorination of a saturated carbon | -29.1 | -28.4 | 20.8 |
| CSC1CCCC1S(C)(=O)=O + chlorine, ClCl = CSC1CCC(Cl)C1S(C)(=O)=O + hydrogen chloride, Cl | chlorination of a saturated carbon | -30.1 | -29.3 | 21.5 |
| CSC1CCCC1S(C)(=O)=O + chlorine, ClCl = CS(=O)(=O)C1CCCC1SCCl + hydrogen chloride, Cl | chlorination of a saturated carbon | -28.1 | -26.7 | 19.6 |
| COC(O)CCCO = COC=CCCO + water, O | loss of water | 15.2 | 3.5 | -2.6 |
| COC(O)CCCO + chlorine, ClCl = OCCCC(O)OCCl + hydrogen chloride, Cl | chlorination of a saturated carbon | -31.3 | -30.7 | 22.5 |
| NC12CCC1CC(OC(F)(F)F)N2 + chlorine, ClCl = NC12CCC1CC(Cl)(OC(F)(F)F)N2 + hydrogen chloride, Cl | chlorination of a saturated carbon | -26.5 | -25.6 | 18.8 |
| NC12CCC1CC(OC(F)(F)F)N2 + hydrogen, [H][H] = CC1CC(OC(F)(F)F)NC1(C)N | opening of the four-membered ring with hydrogen | -32.1 | -24.5 | 18.0 |
| CSc1cc(C(=O)O)[nH]n1 + chlorine, ClCl = CSc1n[nH]c(C(=O)O)c1Cl + hydrogen chloride, Cl | chlorination of the aromatic ring | -24.5 | -24.1 | 17.6 |
| CSc1cc(C(=O)O)[nH]n1 + methylamine, CN = CNC(=O)c1cc(SC)n[nH]1 + water, O | condensation of the acid with methylamine | -7.9 | -7.8 | 5.7 |